# Isomers, calculated (isolated molecules, 298.15 K, machine-learned potential, ±0.2 kcal/mol)

## C8H15NO2SSi

isomer: ΔH relative to the lowest isomer listed (kcal/mol)
CS[C@@H]1C(=O)NC(=O)[C@H]1[Si](C)(C)C: 0.0
CS[C@@H]1C(=O)NC(=O)[C@@H]1[Si](C)(C)C: 2.8

## C3H6ClFOS

C[S@@](=O)C[C@H](F)Cl: 0.0
C[S@@](=O)C[C@@H](F)Cl: 0.1

## C11H19N

C1C[C@@H]2CCC[C@@]23CCN[C@H]3C1: 0.0
C1C[C@@H]2CCC[C@]23CCN[C@@H]3C1: 1.8
C1C[C@@H]2CCC[C@@]23CCN[C@@H]3C1: 2.4
C1C[C@@H]2CCC[C@]23CCN[C@H]3C1: 24.7

## C6H9N

CC#C[C@@H]1C[C@H]1N: 0.0
CC#C[C@@H]1C[C@@H]1N: 1.0

## C5H10N2O2

CCC/N=C/C[N+](=O)[O-]: 0.0
CCC/N=C\C[N+](=O)[O-]: 4.1

## C12H23ClFN3

CC(C)[C@@H]1N[C@@H]2C[C@@H](Cl)[C@@H](N(C)C)[C@]2(N)[C@@H]1F: 0.0
CC(C)[C@@H]1N[C@@H]2C[C@H](Cl)[C@@H](N(C)C)[C@]2(N)[C@H]1F: 1.1
CC(C)[C@@H]1N[C@@H]2C[C@H](Cl)[C@H](N(C)C)[C@@]2(N)[C@H]1F: 10.6
CC(C)[C@@H]1N[C@@H]2C[C@H](Cl)[C@@H](N(C)C)[C@@]2(N)[C@H]1F: 14.8